Relaxed molecules: calculated positions (Å); atoms in the order of the SMILES, hydrogens last

atom x y z
C1 0.45 1.45 -0.44
C2 0.58 0.01 -0.09
C3 1.95 -0.56 -0.15
O4 2.92 0.09 -0.47
C5 -0.39 -0.84 0.28
C6 -1.83 -0.52 0.41
F7 -2.25 -0.81 1.67
F8 -2.55 -1.31 -0.43
H9 0.83 1.62 -1.45
H10 1.07 2.05 0.22
H11 -0.57 1.81 -0.38
H12 2.04 -1.62 0.12
H13 -0.14 -1.87 0.50
H14 -2.09 0.51 0.20

Bonds of each atom but hydrogen, with their lengths:
C1: C2 1.49, H9 1.09, H10 1.09, H11 1.08
C2: C1 1.49, C3 1.49, C5 1.34
C3: C2 1.49, O4 1.21, H12 1.10
O4: C3 1.21
C5: C2 1.34, C6 1.48, H13 1.08
C6: C5 1.48, F7 1.36, F8 1.36, H14 1.08
F7: C6 1.36
F8: C6 1.36

Double bonds: C2=C5, C3=O4

SMILES: C/C(C=O)=C\C(F)F


atom x y z
C1 1.31 -0.95 1.03
C2 0.23 -0.14 0.37
C3 0.10 0.00 -0.96
B4 0.99 -0.58 -2.09
O5 0.39 -0.86 -3.28
O6 2.35 -0.79 -2.01
C7 -0.72 0.48 1.34
C8 -2.20 0.44 1.07
C9 -1.47 1.74 1.01
H10 0.86 -1.63 1.76
H11 1.87 -1.56 0.33
H12 1.99 -0.31 1.59
H13 -0.76 0.57 -1.31
H14 1.03 -1.17 -3.93
H15 2.72 -0.48 -1.19
H16 -0.43 0.36 2.38
H17 -2.50 -0.02 0.14
H18 -2.86 0.26 1.91
H19 -1.28 2.17 0.04
H20 -1.62 2.45 1.81

Bonds of each atom but hydrogen, with their lengths:
C1: C2 1.50, H10 1.09, H11 1.08, H12 1.09
C2: C1 1.50, C3 1.34, C7 1.49
C3: C2 1.34, B4 1.55, H13 1.09
B4: C3 1.55, O5 1.36, O6 1.38
O5: B4 1.36, H14 0.96
O6: B4 1.38, H15 0.95
C7: C2 1.49, C8 1.50, C9 1.50, H16 1.09
C8: C7 1.50, C9 1.49, H17 1.08, H18 1.08
C9: C7 1.50, C8 1.49, H19 1.08, H20 1.08

Double bond: C2=C3

SMILES: C/C(=C\B(O)O)C1CC1


atom x y z
C1 -2.03 -0.10 1.21
O2 -0.91 0.61 1.69
C3 0.20 -0.22 1.98
C4 1.21 -0.24 0.86
O5 0.61 -0.88 -0.26
C6 1.29 -0.65 -1.45
O7 1.20 0.70 -1.88
C8 -0.08 1.19 -1.97
Br9 -1.12 0.35 -3.43
H10 -1.81 -0.64 0.29
H11 -2.39 -0.81 1.96
H12 -2.81 0.63 1.02
H13 -0.13 -1.24 2.21
H14 0.68 0.19 2.87
H15 1.48 0.79 0.60
H16 2.11 -0.78 1.17
H17 2.36 -0.84 -1.36
H18 0.83 -1.30 -2.19
H19 -0.02 2.24 -2.23
H20 -0.67 1.00 -1.08

Bonds of each atom but hydrogen, with their lengths:
C1: O2 1.41, H10 1.09, H11 1.09, H12 1.09
O2: C1 1.41, C3 1.42
C3: O2 1.42, C4 1.51, H13 1.10, H14 1.09
C4: C3 1.51, O5 1.42, H15 1.10, H16 1.09
O5: C4 1.42, C6 1.39
C6: O5 1.39, O7 1.42, H17 1.09, H18 1.09
O7: C6 1.42, C8 1.37
C8: O7 1.37, Br9 1.98, H19 1.08, H20 1.08
Br9: C8 1.98

SMILES: COCCOCOCBr


atom x y z
C1 0.03 1.98 -2.00
Si2 -1.49 1.39 -1.10
C3 -2.17 -0.17 -1.84
C4 -2.79 2.72 -1.06
C5 -1.05 1.08 0.73
N6 -0.20 0.26 1.21
O7 0.41 -0.45 0.12
C8 1.35 -1.36 0.49
O9 1.86 -1.98 -0.42
C10 1.68 -1.52 1.94
B11 2.81 -2.58 2.26
O12 3.13 -2.73 3.58
O13 3.44 -3.33 1.32
H14 0.45 2.87 -1.53
H15 0.80 1.21 -2.01
H16 -0.22 2.23 -3.03
H17 -3.02 -0.55 -1.27
H18 -2.51 0.01 -2.86
H19 -1.41 -0.95 -1.87
H20 -3.68 2.39 -0.51
H21 -2.42 3.63 -0.58
H22 -3.11 2.99 -2.07
H23 -1.53 1.64 1.53
H24 0.76 -1.76 2.48
H25 1.96 -0.54 2.34
H26 3.82 -3.39 3.69
H27 3.10 -3.10 0.45

Bonds of each atom but hydrogen, with their lengths:
C1: Si2 1.86, H14 1.09, H15 1.09, H16 1.09
Si2: C1 1.86, C3 1.86, C4 1.86, C5 1.91
C3: Si2 1.86, H17 1.09, H18 1.09, H19 1.09
C4: Si2 1.86, H20 1.10, H21 1.09, H22 1.09
C5: Si2 1.91, N6 1.27, H23 1.09
N6: C5 1.27, O7 1.44
O7: N6 1.44, C8 1.36
C8: O7 1.36, O9 1.21, C10 1.50
O9: C8 1.21
C10: C8 1.50, B11 1.58, H24 1.09, H25 1.09
B11: C10 1.58, O12 1.37, O13 1.36
O12: B11 1.37, H26 0.96
O13: B11 1.36, H27 0.96

Double bonds: C5=N6, C8=O9

SMILES: C[Si](C)(C)/C=N\OC(=O)CB(O)O


atom x y z
O1 -3.00 0.24 1.04
N2 -2.13 -0.48 0.76
O3 -1.38 0.02 -0.37
C4 -0.32 -0.87 -0.67
C5 1.03 -0.16 -0.60
O6 1.96 -0.58 -1.24
C7 1.15 1.05 0.29
Br8 0.93 0.48 2.13
H9 -0.44 -1.27 -1.67
H10 -0.32 -1.69 0.05
H11 2.15 1.47 0.19
H12 0.37 1.78 0.10

Bonds of each atom but hydrogen, with their lengths:
O1: N2 1.16
N2: O1 1.16, O3 1.45
O3: N2 1.45, C4 1.42
C4: O3 1.42, C5 1.53, H9 1.08, H10 1.09
C5: C4 1.53, O6 1.20, C7 1.51
O6: C5 1.20
C7: C5 1.51, Br8 1.94, H11 1.09, H12 1.09
Br8: C7 1.94

Double bonds: O1=N2, C5=O6

SMILES: O=NOCC(=O)CBr


atom x y z
N1 -2.13 2.02 -1.31
C2 -2.41 1.13 -0.63
C3 -2.74 -0.01 0.22
C4 -1.78 -1.19 -0.02
C5 -0.37 -0.84 0.34
C6 0.61 -0.73 -0.56
C7 2.00 -0.29 -0.27
C8 2.34 0.49 0.97
C9 2.33 1.18 -0.37
H10 -2.70 0.31 1.26
H11 -3.77 -0.31 0.01
H12 -1.84 -1.49 -1.06
H13 -2.13 -2.03 0.59
H14 -0.17 -0.63 1.38
H15 0.39 -0.94 -1.60
H16 2.76 -0.96 -0.63
H17 3.29 0.29 1.43
H18 1.54 0.73 1.65
H19 1.51 1.84 -0.58
H20 3.28 1.45 -0.81

Bonds of each atom but hydrogen, with their lengths:
N1: C2 1.15
C2: N1 1.15, C3 1.46
C3: C2 1.46, C4 1.54, H10 1.09, H11 1.09
C4: C3 1.54, C5 1.50, H12 1.08, H13 1.10
C5: C4 1.50, C6 1.34, H14 1.08
C6: C5 1.34, C7 1.49, H15 1.08
C7: C6 1.49, C8 1.50, C9 1.51, H16 1.08
C8: C7 1.50, C9 1.51, H17 1.07, H18 1.08
C9: C7 1.51, C8 1.51, H19 1.07, H20 1.08

Double bond: C5=C6
Triple bond: N1#C2

SMILES: N#CCC/C=C/C1CC1